**Reaction enthalpies from bond strengths (calculated, gas phase, 298.15 K, bond dissociation enthalpies in kcal/mol, ±0.4 kcal/mol)**

CCC(=O)Br + S → O=C(Br)CS + C: ΔH 4.5 kcal/mol
  broken: C-C in CCC(=O)Br 86.5, S-H in S 90.9
  formed: C-S in O=C(Br)CS 68.2, C-H in C 104.7

Clc1cncc(Br)c1 + C → Cc1c(Cl)cncc1Br + [H][H]: ΔH 8.3 kcal/mol
  broken: C-H in Clc1cncc(Br)c1 115.3, C-H in C 104.7
  formed: C-C in Cc1c(Cl)cncc1Br 107.6, H-H in [H][H] 104.1